Computed electron affinities of radicals (gas phase, 298.15 K, ±0.02 eV):

radical: anion | electron affinity (eV)
[CH2]C(=O)c1ccc(C=C)cc1: C=Cc1ccc(C([CH2-])=O)cc1 | 2.143
C=Cc1ccc(C([O])=O)cc1: C=Cc1ccc(C(=O)[O-])cc1 | 3.659